Distorted molecules: computed forces (kcal/mol/Å, ±0.2) and positions (Å); atoms in the order of the SMILES, hydrogens last

# CC#CC[C@H](N=O)SC

Energy above the relaxed shape: 190.8 kcal/mol

Forces:
C1 26.0 66.5 -7.7
C2 -12.1 -32.7 34.5
C3 -8.6 17.8 -52.5
C4 42.8 236.0 504.1
C5 -262.7 -234.9 -435.1
N6 342.7 -115.1 -141.5
O7 -97.9 100.9 65.2
S8 -19.8 -16.6 -1.6
C9 -26.5 87.4 -31.1
H10 -5.1 -33.6 -20.9
H11 -6.0 -23.3 -43.9
H12 -6.3 31.6 41.2
H13 33.3 -16.9 -3.5
H14 -47.0 -43.3 -0.7
H15 5.8 53.1 43.3
H16 0.8 -14.4 12.3
H17 28.8 -37.3 53.0
H18 11.8 -25.3 -15.1

Positions:
C1 0.749 -2.070 3.362
C2 0.481 -0.889 2.388
C3 0.219 0.115 1.761
C4 -0.094 1.107 0.593
C5 -0.169 0.666 -0.504
N6 0.789 0.209 -1.119
O7 1.216 -0.940 -1.801
S8 -0.451 1.959 -1.955
C9 -0.912 0.802 -3.343
H10 1.699 -1.652 3.825
H11 0.161 -1.944 4.333
H12 0.848 -3.025 2.728
H13 -1.058 1.675 0.869
H14 0.804 1.957 0.637
H15 -1.032 -0.293 -0.879
H16 -1.823 0.261 -3.180
H17 -1.223 1.535 -4.275
H18 0.004 0.302 -3.503

# COCCOC(=O)/C=C\c1ccc(C)cc1

Energy above the relaxed shape: 73.0 kcal/mol

Forces:
C1 -118.5 36.8 -57.9
O2 -37.3 -55.8 43.8
C3 -8.7 53.9 -45.8
C4 24.0 -15.8 -33.7
O5 6.4 -39.1 53.8
C6 65.1 96.1 -137.7
O7 -54.9 -55.2 60.9
C8 -44.9 -22.5 152.6
C9 183.6 -51.0 -125.9
C10 -60.4 -58.3 107.3
C11 2.2 25.2 -61.2
C12 -94.5 38.4 53.5
C13 168.8 -67.8 -47.3
C14 -91.3 2.7 53.5
C15 48.0 17.3 -57.2
C16 -29.8 37.3 -1.9
H17 61.6 -50.4 -35.7
H18 39.4 65.0 24.2
H19 41.0 -13.3 26.6
H20 -4.7 -3.1 12.1
H21 10.3 -8.8 22.0
H22 2.2 15.4 -6.2
H23 -27.4 -1.2 17.3
H24 -9.3 3.1 -3.4
H25 -29.0 17.3 -13.4
H26 -1.6 4.6 12.1
H27 3.2 -0.2 -9.1
H28 -5.0 7.8 -0.8
H29 -1.8 5.7 4.1
H30 2.3 17.5 -27.3
H31 -20.9 -17.5 30.2
H32 -18.0 15.9 -9.5

Positions:
C1 0.831 2.395 -2.825
O2 0.118 1.800 -1.841
C3 -0.698 0.697 -2.269
C4 0.097 -0.468 -2.708
O5 0.751 -0.934 -1.575
C6 2.030 -0.753 -1.366
O7 2.748 -0.079 -2.230
C8 2.684 -1.242 -0.240
C9 2.012 -1.303 1.103
C10 0.768 -0.908 1.431
C11 0.200 0.259 1.111
C12 -1.042 0.545 1.518
C13 -1.843 -0.149 2.510
C14 -3.078 0.202 3.016
C15 -1.143 -1.312 3.003
C16 0.149 -1.714 2.478
H17 1.520 1.828 -3.277
H18 1.202 3.217 -2.377
H19 0.030 2.771 -3.637
H20 -1.363 0.449 -1.468
H21 -1.310 1.058 -3.162
H22 -0.539 -1.328 -2.986
H23 0.884 -0.262 -3.498
H24 3.740 -1.492 -0.293
H25 2.720 -1.810 1.828
H26 0.656 0.856 0.318
H27 -1.484 1.500 1.242
H28 -3.159 1.258 3.227
H29 -3.876 -0.095 2.323
H30 -3.270 -0.358 3.989
H31 -1.540 -1.944 3.727
H32 0.726 -2.568 2.902